Electron affinities of radicals, calculated (isolated molecules, 298.15 K, ±2 kJ/mol):

radical: anion, electron affinity (kJ/mol)
- [CH2]C(=O)Nc1coc(C)n1: [CH2-]C(=O)Nc1coc(C)n1, 177
- CC(=O)CC(=C=O)[CH]S(C)=O: CC(=O)CC(=C=O)[CH-]S(C)=O, 187
- [CH2]S(=O)CC(=C=O)CC(C)=O: [CH2-]S(=O)CC(=C=O)CC(C)=O, 207
- CC(=O)[CH]C(=C=O)CS(C)=O: CC(=O)[CH-]C(=C=O)CS(C)=O, 219
- [CH2]C(=O)CC(=C=O)CS(C)=O: [CH2-]C(=O)CC(=C=O)CS(C)=O, 246
- CC(=O)[N]c1coc(C)n1: CC(=O)[N-]c1coc(C)n1, 254
- C=CC(CCl)OCC=CC([O])=O: C=CC(CCl)OCC=CC(=O)[O-], 366
- [O]S(=O)(=O)OCc1ccc(C(F)(F)F)cc1: O=S(=O)([O-])OCc1ccc(C(F)(F)F)cc1, 496